Relaxed molecules, computed positions (Å). Atoms in the order of the SMILES, hydrogens last

Nc1ccc(N[C@H](Cl)C(=O)O)cc1

Double bond: C9=O10
Aromatic bonds: C2:C3, C2:C13, C3:C4, C4:C5, C5:C12, C12:C13

C7 [C@H]: H19, Cl8, C9 anticlockwise seen from N6

atom x y z
N1 -3.029 -2.458 1.555
C2 -2.058 -1.555 1.102
C3 -2.184 -0.187 1.353
C4 -1.259 0.714 0.853
C5 -0.176 0.276 0.091
N6 0.713 1.234 -0.425
C7 1.865 0.888 -1.106
Cl8 3.177 0.037 -0.071
C9 2.564 2.138 -1.591
O10 2.443 3.213 -1.072
O11 3.330 1.892 -2.659
C12 -0.039 -1.087 -0.156
C13 -0.976 -1.987 0.339
H14 -2.681 -3.395 1.678
H15 -3.506 -2.151 2.387
H16 -3.020 0.175 1.937
H17 -1.381 1.771 1.049
H18 0.796 2.094 0.096
H19 1.691 0.177 -1.905
H20 3.779 2.718 -2.879
H21 0.806 -1.465 -0.712
H22 -0.855 -3.043 0.134

CC(C)(C)Cc1cccc(CO)c1

Aromatic bonds: C6:C7, C6:C13, C7:C8, C8:C9, C9:C10, C10:C13

atom x y z
C1 2.341 1.281 -0.228
C2 0.946 1.854 0.013
C3 0.560 1.649 1.475
C4 0.959 3.350 -0.295
C5 -0.087 1.193 -0.925
C6 -0.241 -0.296 -0.770
C7 0.536 -1.179 -1.524
C8 0.414 -2.552 -1.358
C9 -0.493 -3.066 -0.435
C10 -1.281 -2.204 0.321
C11 -2.263 -2.743 1.329
O12 -3.528 -2.099 1.272
C13 -1.150 -0.827 0.142
H14 2.643 1.413 -1.268
H15 3.069 1.792 0.403
H16 2.378 0.217 0.006
H17 -0.435 2.049 1.678
H18 0.563 0.593 1.743
H19 1.269 2.162 2.127
H20 -0.024 3.792 -0.124
H21 1.238 3.534 -1.333
H22 1.677 3.867 0.345
H23 0.203 1.417 -1.955
H24 -1.054 1.672 -0.753
H25 1.233 -0.785 -2.251
H26 1.017 -3.223 -1.953
H27 -0.595 -4.137 -0.313
H28 -1.900 -2.567 2.342
H29 -2.366 -3.823 1.198
H30 -3.849 -2.170 0.371
H31 -1.781 -0.164 0.720

C=C[C@H](CC#N)N/C=C/c1cccs1

Double bonds: C1=C2, C8=C9
Triple bond: C5#N6
Aromatic bonds: C10:C11, C10:S14, C11:C12, C12:C13, C13:S14

C3 [C@H]: H18, C4, N7 anticlockwise seen from C2
C8=C9 E: N7 and C10 on opposite sides

atom x y z
C1 1.680 -0.123 3.826
C2 1.225 -1.013 2.949
C3 0.452 -0.650 1.720
C4 -1.004 -1.146 1.830
C5 -1.766 -0.347 2.788
N6 -2.338 0.317 3.541
N7 1.062 -1.270 0.559
C8 0.844 -0.739 -0.702
C9 -0.054 0.206 -1.035
C10 -0.280 0.678 -2.389
C11 -1.184 1.634 -2.777
C12 -1.166 1.892 -4.175
C13 -0.250 1.127 -4.833
S14 0.596 0.089 -3.757
H15 2.212 -0.432 4.713
H16 1.523 0.937 3.682
H17 1.378 -2.076 3.115
H18 0.444 0.441 1.614
H19 -1.491 -1.094 0.858
H20 -1.007 -2.189 2.146
H21 2.008 -1.577 0.711
H22 1.461 -1.192 -1.470
H23 -0.673 0.676 -0.280
H24 -1.837 2.135 -2.076
H25 -1.806 2.608 -4.667
H26 -0.026 1.109 -5.886

C=CC[C@H](CN)Cc1ccc([N+](=O)[O-])cc1

Double bonds: C1=C2, N12=O13
Aromatic bonds: C8:C9, C8:C16, C9:C10, C10:C11, C11:C15, C15:C16

C4 [C@H]: H22, C5, C7 anticlockwise seen from C3

atom x y z
C1 -0.005 -4.060 -1.776
C2 -0.596 -3.467 -0.740
C3 -1.516 -2.292 -0.840
C4 -1.004 -1.061 -0.080
C5 -2.094 0.001 0.038
N6 -2.474 0.527 -1.274
C7 0.269 -0.514 -0.738
C8 0.873 0.624 0.033
C9 1.617 0.379 1.189
C10 2.149 1.421 1.936
C11 1.928 2.720 1.504
N12 2.482 3.830 2.286
O13 3.111 3.553 3.298
O14 2.281 4.966 1.882
C15 1.200 3.004 0.360
C16 0.673 1.946 -0.370
H17 0.653 -4.906 -1.642
H18 -0.173 -3.714 -2.788
H19 -0.403 -3.840 0.261
H20 -1.665 -2.038 -1.892
H21 -2.493 -2.566 -0.427
H22 -0.757 -1.374 0.941
H23 -1.717 0.835 0.630
H24 -2.936 -0.431 0.592
H25 -3.062 1.342 -1.163
H26 -3.023 -0.152 -1.784
H27 0.022 -0.183 -1.746
H28 0.995 -1.325 -0.821
H29 1.784 -0.642 1.507
H30 2.726 1.246 2.829
H31 1.056 4.030 0.060
H32 0.092 2.141 -1.261

N#C[C@H](CBr)CC(=O)O

Double bond: C7=O8
Triple bond: N1#C2

C3 [C@H]: H10, C4, C6 anticlockwise seen from C2

atom x y z
N1 1.022 -1.848 -2.601
C2 0.752 -1.378 -1.581
C3 0.424 -0.770 -0.287
C4 -0.793 -1.443 0.341
Br5 -2.413 -1.161 -0.693
C6 0.287 0.743 -0.449
C7 0.228 1.442 0.881
O8 0.408 0.921 1.951
O9 -0.038 2.749 0.733
H10 1.259 -0.970 0.389
H11 -0.976 -1.036 1.327
H12 -0.656 -2.517 0.394
H13 -0.602 0.994 -1.026
H14 1.141 1.143 -0.996
H15 -0.044 3.133 1.619

C=C(/C=C/C#N)c1ccc(C(F)(F)F)cc1

Double bonds: C1=C2, C3=C4
Triple bond: C5#N6
Aromatic bonds: C7:C8, C7:C16, C8:C9, C9:C10, C10:C15, C15:C16

C3=C4 E: C2 and C5 on opposite sides

atom x y z
C1 1.308 -2.783 0.469
C2 0.395 -1.836 0.734
C3 -0.607 -2.049 1.771
C4 -1.551 -1.150 2.097
C5 -2.508 -1.410 3.123
N6 -3.290 -1.606 3.955
C7 0.379 -0.552 -0.017
C8 1.113 0.542 0.441
C9 1.099 1.742 -0.257
C10 0.342 1.855 -1.418
C11 0.365 3.134 -2.200
F12 0.550 4.197 -1.412
F13 -0.771 3.328 -2.875
F14 1.360 3.140 -3.101
C15 -0.400 0.774 -1.882
C16 -0.383 -0.423 -1.178
H17 1.314 -3.716 1.018
H18 2.056 -2.640 -0.296
H19 -0.569 -2.995 2.299
H20 -1.621 -0.196 1.594
H21 1.697 0.450 1.346
H22 1.670 2.588 0.100
H23 -0.990 0.871 -2.780
H24 -0.961 -1.266 -1.532